Computed positions (Å) and forces (eV/Å, ±0.009), distorted molecules. Atoms in the order of the SMILES, hydrogens last

**CC(=O)O[C@H](C)C(F)(F)F**

Energy above the relaxed shape: 0.273 eV

{"atoms": ["C", "C", "O", "O", "C", "C", "C", "F", "F", "F", "H", "H", "H", "H", "H", "H", "H"],
 "positions": [[2.38, 1.352, 0.378], [0.927, 1.261, 0.237], [0.147, 2.152, 0.287], [0.581, -0.064, -0.076], [-0.823, -0.221, -0.308], [-1.532, -0.567, 1.026], [-0.898, -1.408, -1.293], [-0.26, -1.117, -2.454], [-0.348, -2.512, -0.8], [-2.177, -1.695, -1.585], [2.883, 0.999, -0.523], [2.702, 0.686, 1.213], [2.67, 2.33, 0.616], [-1.225, 0.591, -0.783], [-1.076, -1.41, 1.523], [-1.464, 0.324, 1.658], [-2.56, -0.756, 0.796]],
 "forces": [[0.952, -1.718, 0.795], [0.029, -1.845, -1.003], [-0.867, 0.594, 0.216], [-0.253, 1.614, 0.236], [1.157, -3.61, 1.611], [0.547, 1.167, -0.921], [0.149, 0.502, -0.221], [-0.482, -0.165, 0.693], [0.045, 0.014, 0.006], [0.28, 0.178, -0.022], [-0.131, 0.041, 0.078], [-0.193, 0.384, -0.659], [0.335, 1.35, 0.18], [-0.982, 2.176, -1.021], [0.136, -0.191, -0.059], [-0.062, -0.274, -0.049], [-0.657, -0.218, 0.137]]}

**COC(=O)CSC(=O)CB(O)O**

Energy above the relaxed shape: 11.368 eV

{"atoms": ["C", "O", "C", "O", "C", "S", "C", "O", "C", "B", "O", "O", "H", "H", "H", "H", "H", "H", "H", "H", "H"],
 "positions": [[-1.315, -1.516, -3.29], [-1.714, -1.181, -2.259], [-1.232, -1.704, -1.055], [-0.095, -2.159, -1.128], [-1.444, -1.14, 0.13], [-0.578, -1.172, 1.614], [0.573, 0.302, 0.972], [0.229, 0.802, -0.096], [1.583, 0.742, 2.026], [1.613, 2.471, 1.851], [2.152, 2.872, 3.33], [0.995, 3.005, 1.028], [-1.065, -2.681, -3.523], [-2.026, -1.179, -4.071], [-0.283, -0.929, -3.669], [-2.334, -0.394, -0.01], [-2.598, -2.036, 0.558], [2.609, 0.555, 1.365], [1.555, 0.275, 2.817], [2.265, 2.202, 3.755], [0.881, 2.695, 0.218]],
 "forces": [[8.033, -4.873, -17.343], [-7.689, 3.904, 17.298], [7.46, -0.413, -6.106], [-0.364, -2.121, -0.996], [-11.008, 1.285, 5.309], [2.015, 1.517, -0.686], [-1.836, -0.712, 0.67], [1.417, -0.832, 1.867], [2.241, 5.816, -13.343], [6.274, -8.5, 14.908], [-3.434, 12.976, -12.078], [-3.968, 9.354, -2.971], [-0.573, 2.358, 0.831], [0.27, -0.509, -0.064], [-1.817, -1.437, 0.974], [1.995, -0.272, 0.678], [2.489, 1.694, -0.783], [-2.041, 0.001, 1.938], [-0.168, -4.505, 7.971], [2.052, -12.367, 7.426], [-1.348, -2.366, -5.5]]}

**COC(=O)CC(=S)OCc1ccc(Cl)cc1**

Energy above the relaxed shape: 1.981 eV

{"atoms": ["C", "O", "C", "O", "C", "C", "S", "O", "C", "C", "C", "C", "C", "Cl", "C", "C", "H", "H", "H", "H", "H", "H", "H", "H", "H", "H", "H"],
 "positions": [[2.992, 0.616, -3.444], [2.979, -0.458, -2.494], [1.763, -0.772, -2.028], [0.751, -0.211, -2.353], [1.74, -1.673, -0.905], [0.523, -2.272, -0.481], [-0.307, -3.63, -0.816], [0.135, -1.291, 0.325], [-1.2, -1.339, 0.86], [-1.492, 0.009, 1.437], [-1.406, 1.141, 0.626], [-1.689, 2.398, 1.14], [-2.068, 2.516, 2.473], [-2.428, 4.082, 3.116], [-2.161, 1.404, 3.295], [-1.865, 0.151, 2.768], [2.559, 1.511, -3.006], [2.426, 0.34, -4.329], [4.036, 0.773, -3.688], [2.551, -1.642, -0.263], [2.282, -2.789, -1.579], [-1.878, -1.593, 0.045], [-1.255, -2.129, 1.608], [-1.105, 1.036, -0.408], [-1.624, 3.281, 0.52], [-2.455, 1.52, 4.328], [-1.927, -0.722, 3.405]],
 "forces": [[-0.098, -0.104, -0.03], [0.042, -0.416, 0.07], [-0.592, 2.205, 0.463], [-0.539, 0.292, -1.099], [4.639, -6.738, -5.137], [-1.92, 0.812, 1.205], [0.489, 0.18, -0.124], [-1.865, 0.148, 1.175], [-0.043, 0.107, 0.165], [-0.047, -0.029, 0.024], [0.015, 0.005, -0.019], [0.001, 0.039, -0.015], [-0.006, -0.017, 0.008], [-0.001, 0.01, 0.004], [-0.003, 0.011, 0.008], [-0.008, 0.007, 0.011], [-0.013, 0.007, 0.018], [0.015, 0.027, -0.005], [0.003, -0.023, 0.006], [1.077, 0.702, 1.762], [-1.149, 2.795, 1.511], [0.013, 0.003, -0.007], [-0.016, 0.0, 0.007], [0.0, -0.002, -0.001], [0.0, -0.02, 0.011], [0.007, 0.0, -0.01], [-0.002, -0.001, -0.001]]}

**N#Cc1ccc([C@H]2O[C@H]2OC(F)(F)F)cc1**

Energy above the relaxed shape: 2.529 eV

{"atoms": ["N", "C", "C", "C", "C", "C", "C", "O", "C", "O", "C", "F", "F", "F", "C", "C", "H", "H", "H", "H", "H", "H"],
 "positions": [[2.868, 3.971, 2.234], [2.338, 3.127, 1.596], [1.717, 2.168, 0.883], [1.032, 2.565, -0.407], [0.394, 1.501, -1.14], [0.417, 0.245, -0.811], [-0.231, -0.681, -1.558], [-0.055, -2.167, -1.276], [-1.285, -1.64, -1.154], [-1.703, -1.496, 0.234], [-2.433, -2.494, 0.788], [-3.528, -2.707, 0.088], [-1.81, -3.598, 0.679], [-2.608, -2.211, 2.019], [1.107, -0.131, 0.471], [1.777, 0.853, 1.311], [1.107, 3.565, -0.688], [-0.032, 1.883, -2.066], [-0.2, -0.496, -2.649], [-2.028, -2.037, -1.781], [1.168, -1.222, 0.763], [2.144, 0.612, 2.136]],
 "forces": [[-1.037, -1.71, -1.305], [2.653, 4.523, 3.265], [-2.713, -0.799, -4.703], [1.078, -4.457, 3.324], [1.051, 7.219, -1.122], [3.61, -1.864, 7.518], [-2.551, -4.792, -3.969], [1.379, 0.697, -0.535], [0.017, 0.818, 2.749], [0.162, 1.139, -1.052], [1.099, 1.34, -2.628], [-2.008, 0.593, 0.157], [2.088, -3.273, 0.385], [-1.112, 0.481, 1.678], [0.288, 0.464, -0.249], [-5.369, -0.162, -9.179], [-0.207, 1.287, -0.631], [-0.263, -0.546, -0.024], [-0.124, -0.191, 0.654], [-1.106, -0.175, -0.707], [-0.27, 1.512, -0.476], [3.336, -2.104, 6.85]]}